# Electron affinities of radicals, calculated (gas phase, 298.15 K, ±0.03 eV)

| radical | anion | electron affinity (eV) |
| --- | --- | --- |
| [CH2]C(=O)c1cc2cccc(C=C)c2[nH]1 | C=Cc1cccc2cc(C([CH2-])=O)[nH]c12 | 2.369 |
| C=Cc1cccc2c1[N]C(C(C)=O)=C2 | C=Cc1cccc2cc(C(C)=O)[n-]c12 | 2.993 |